# Isomers, computed (gas phase, 298.15 K, ±0.3 kcal/mol)

## C3H7NO4S

{"isomer": "CS(=O)(=O)NCC(=O)O", "enthalpy_above_the_lowest_of_these_kcal_per_mol": 0.0}
{"isomer": "CS(=O)(=O)[C@@H](N)C(=O)O", "enthalpy_above_the_lowest_of_these_kcal_per_mol": 3.9}
{"isomer": "C[S@@](=O)N(CO)C(=O)O", "enthalpy_above_the_lowest_of_these_kcal_per_mol": 7.8}
{"isomer": "NS(=O)(=O)[C@@H]1COCO1", "enthalpy_above_the_lowest_of_these_kcal_per_mol": 28.7}
{"isomer": "CON(C(=O)O)[S@@](C)=O", "enthalpy_above_the_lowest_of_these_kcal_per_mol": 54.9}

## C11H21BO2

{"isomer": "C=C[C@H](C[C@H](C=C)B(O)O)C(C)(C)C", "enthalpy_above_the_lowest_of_these_kcal_per_mol": 0.0}
{"isomer": "C=C[C@@H](C[C@H](C=C)C(C)(C)C)B(O)O", "enthalpy_above_the_lowest_of_these_kcal_per_mol": 0.6}